## Calculated conformers of O=[N+]([O-])c1ccc([C@@H](CO)CF)cc1 (isolated molecules, atoms numbered as in the SMILES, hydrogens last, machine-learned potential, ±0.1 kcal/mol)

conformer: shape | energy above the lowest (kcal/mol)
- 1: O1-N2-C4-C5 0°; C6-C7-C8-C9 134°; C7-C8-C9-O10 76°; C8-C9-O10-H20 85°; C7-C8-C11-F12 -176° | 0.00
- 2: O1-N2-C4-C5 -180°; C6-C7-C8-C9 -66°; C7-C8-C9-O10 -173°; C8-C9-O10-H20 -173°; C7-C8-C11-F12 -67° | 0.04
- 3: O1-N2-C4-C5 180°; C6-C7-C8-C9 -70°; C7-C8-C9-O10 -62°; C8-C9-O10-H20 68°; C7-C8-C11-F12 -70° | 0.41
- 4: O1-N2-C4-C5 180°; C6-C7-C8-C9 117°; C7-C8-C9-O10 -175°; C8-C9-O10-H20 176°; C7-C8-C11-F12 60° | 0.92
- 5: O1-N2-C4-C5 -179°; C6-C7-C8-C9 116°; C7-C8-C9-O10 72°; C8-C9-O10-H20 -176°; C7-C8-C11-F12 64° | 0.96